Conformers, computed (gas phase, atoms numbered as in the SMILES, hydrogens last, ±0.1 kcal/mol)

**CC(=O)[C@H]1CN[C@@H]2CCC[C@@H]21**

conformer: shape | ΔE (kcal/mol)
1: C1-C2-C4-C5 171° | 0.00
2: C1-C2-C4-C5 61° | 0.11
3: C1-C2-C4-C5 -41° | 0.93
4: C1-C2-C4-C5 62° | 1.06
5: C1-C2-C4-C5 174° | 1.06

**CC(=O)[C@H]1CNC[C@H](C[C@H]2CNc3oc(C(C)(C)C)nc32)C1**

1: C1-C2-C4-C5 42°; C7-C8-C9-C10 74°; C8-C9-C10-C11 -74°; O14-C15-C16-C17 -55°; C2 on C4 axial; C9 on C8 equatorial | 0.00
2: C1-C2-C4-C5 146°; C7-C8-C9-C10 74°; C8-C9-C10-C11 76°; O14-C15-C16-C17 173°; C2 on C4 equatorial; C9 on C8 axial | 0.76
3: C1-C2-C4-C5 -89°; C7-C8-C9-C10 -176°; C8-C9-C10-C11 -50°; O14-C15-C16-C17 -176°; C2 on C4 equatorial; C9 on C8 axial | 0.95
4: C1-C2-C4-C5 -85°; C7-C8-C9-C10 76°; C8-C9-C10-C11 75°; O14-C15-C16-C17 -63°; C2 on C4 equatorial; C9 on C8 axial | 1.69
5: C1-C2-C4-C5 177°; C7-C8-C9-C10 -177°; C8-C9-C10-C11 -168°; O14-C15-C16-C17 62° | 2.10

**CC(=O)[C@H]1CNC[C@@H](C[C@H]2CNc3oc(C(C)(C)C)nc32)C1**

1: C1-C2-C4-C5 157°; C7-C8-C9-C10 -170°; C8-C9-C10-C11 -75°; O14-C15-C16-C17 -66°; C2 on C4 equatorial; C9 on C8 equatorial | 0.00
2: C1-C2-C4-C5 -45°; C7-C8-C9-C10 -59°; C8-C9-C10-C11 -169°; O14-C15-C16-C17 -53°; C2 on C4 equatorial; C9 on C8 equatorial | 0.41
3: C1-C2-C4-C5 64°; C7-C8-C9-C10 -82°; C8-C9-C10-C11 -54°; O14-C15-C16-C17 178°; C2 on C4 equatorial; C9 on C8 equatorial | 0.64
4: C1-C2-C4-C5 147°; C7-C8-C9-C10 -80°; C8-C9-C10-C11 -53°; O14-C15-C16-C17 175°; C2 on C4 equatorial; C9 on C8 equatorial | 0.78
5: C1-C2-C4-C5 -100°; C7-C8-C9-C10 -172°; C8-C9-C10-C11 -77°; O14-C15-C16-C17 -66°; C2 on C4 equatorial; C9 on C8 equatorial | 1.55

**CC(=O)[C@H]1CNC[C@@H](C[C@@H]2CNc3oc(C(C)(C)C)nc32)C1**

1: C1-C2-C4-C5 62°; C7-C8-C9-C10 178°; C8-C9-C10-C11 167°; O14-C15-C16-C17 -176°; C2 on C4 equatorial; C9 on C8 equatorial | 0.00
2: C1-C2-C4-C5 57°; C7-C8-C9-C10 -164°; C8-C9-C10-C11 51°; O14-C15-C16-C17 -45°; C2 on C4 equatorial; C9 on C8 equatorial | 0.10
3: C1-C2-C4-C5 180°; C7-C8-C9-C10 -151°; C8-C9-C10-C11 56°; O14-C15-C16-C17 -46°; C2 on C4 equatorial; C9 on C8 equatorial | 0.10
4: C1-C2-C4-C5 -85°; C7-C8-C9-C10 -162°; C8-C9-C10-C11 53°; O14-C15-C16-C17 -172°; C2 on C4 equatorial; C9 on C8 equatorial | 1.34
5: C1-C2-C4-C5 -86°; C7-C8-C9-C10 -68°; C8-C9-C10-C11 -72°; O14-C15-C16-C17 -176°; C2 on C4 equatorial; C9 on C8 equatorial | 2.22

**CC(=O)[C@H]1CNCC[C@H]1CCO**

1: C1-C2-C4-C5 -24°; C8-C9-C10-C11 -164°; C9-C10-C11-O12 -61°; C10-C11-O12-H29 -36°; C2 on C4 axial; C10 on C9 equatorial; hydrogen bond O12-H···O3 1.93 Å | 0.00
2: C1-C2-C4-C5 48°; C8-C9-C10-C11 173°; C9-C10-C11-O12 53°; C10-C11-O12-H29 63°; C2 on C4 axial; C10 on C9 equatorial | 0.62
3: C1-C2-C4-C5 78°; C8-C9-C10-C11 -175°; C9-C10-C11-O12 -74°; C10-C11-O12-H29 -172°; C2 on C4 axial; C10 on C9 equatorial | 1.65
4: C1-C2-C4-C5 92°; C8-C9-C10-C11 -178°; C9-C10-C11-O12 172°; C10-C11-O12-H29 56°; C2 on C4 axial; C10 on C9 equatorial | 1.66
5: C1-C2-C4-C5 70°; C8-C9-C10-C11 -68°; C9-C10-C11-O12 -58°; C10-C11-O12-H29 -65°; C2 on C4 axial; C10 on C9 equatorial | 2.27

**CC(=O)[C@H]1CNCC[C@H]1NC(=O)c1cocc1Br**

1: C1-C2-C4-C5 126°; C8-C9-N10-C11 -163°; C9-N10-C11-O12 0°; N10-C11-C13-C14 -176°; C2 on C4 axial; N10 on C9 equatorial | 0.00
2: C1-C2-C4-C5 89°; C8-C9-N10-C11 -158°; C9-N10-C11-O12 4°; N10-C11-C13-C14 -179°; C2 on C4 axial; N10 on C9 equatorial | 0.12
3: C1-C2-C4-C5 59°; C8-C9-N10-C11 -111°; C9-N10-C11-O12 -2°; N10-C11-C13-C14 -176°; C2 on C4 axial; N10 on C9 equatorial; hydrogen bond N10-H···O3 2.24 Å | 0.42
4: C1-C2-C4-C5 82°; C8-C9-N10-C11 -162°; C9-N10-C11-O12 12°; N10-C11-C13-C14 36°; C2 on C4 axial; N10 on C9 equatorial | 2.82
5: C1-C2-C4-C5 54°; C8-C9-N10-C11 -98°; C9-N10-C11-O12 -6°; N10-C11-C13-C14 28°; C2 on C4 axial; N10 on C9 equatorial; hydrogen bond N10-H···O3 2.18 Å | 3.04